# Heats of reaction, calculated (isolated molecules, 298.15 K, ±3 kJ/mol)

reaction: type | heat of reaction (kJ/mol)
O=C1NC(O)C1c1ccncc1 ⇌ O=C1NC(=O)C1c1ccncc1 + [H][H]: loss of hydrogen from the alcohol | 35
O=C1NC(O)C1c1ccncc1 ⇌ O=C1NC=C1c1ccncc1 + O: loss of water | 110